Calculated reaction enthalpies from bond strengths (isolated molecules, 298.15 K, bond dissociation enthalpies in kJ/mol, ±2 kJ/mol):

CC(=O)ON1CCOC(C)C1 + CCl -> CC + CC(=O)ON1CCOC(Cl)C1; broken C-C in CC(=O)ON1CCOC(C)C1 376.7, C-Cl in CCl 349.7; formed C-C in CC 376.5, C-Cl in CC(=O)ON1CCOC(Cl)C1 348.7; ΔH 726.4 - 725.2 = 1.2 kJ/mol